Calculated electron affinities of radicals (gas phase, 298.15 K, ±2 kJ/mol)

| radical | anion | electron affinity (kJ/mol) |
| --- | --- | --- |
| O=[N+]([O-])c1cc([S])no1 | O=[N+]([O-])c1cc([S-])no1 | 333 |